## Bond strengths of Oc1ccno1, calculated (gas phase, 298.15 K, ±1.8 kJ/mol)

bond  radicals formed                      bond dissociation enthalpy (kJ/mol)
C-O   [OH] (hydroxyl radical) + [c]1ccno1  496
O-H   [O]c1ccno1 + [H] (hydrogen atom)     327
C-H   Oc1[c]cno1 + [H] (hydrogen atom)     514
C-H   Oc1c[c]no1 + [H] (hydrogen atom)     486